Proton affinities (calculated, isolated molecules, 298.15 K, from a machine-learned potential, ±0.5 kcal/mol)

NC(=O)CCCO:

ion formed	atom	proton affinity (kcal/mol)
NC(=[OH+])CCCO	O	223.1

BrC1COCCSC1:

ion formed	atom	proton affinity (kcal/mol)
BrC1COCC[SH+]C1	S	200.8
BrC1C[OH+]CCSC1	O	195.8

NCCC(N)=C=O:

ion formed	atom	proton affinity (kcal/mol)
NC(=C=O)CC[NH3+]	N	227.5
NCCC([NH3+])=C=O	N	223.6

OCNc1csnn1:

ion formed	atom	proton affinity (kcal/mol)
OCNc1csn[nH+]1	N	212.1
OCNc1cs[nH+]n1	N	208.2
OC[NH2+]c1csnn1	N	202.6

C=CCOC(=O)NC:

ion formed	atom	proton affinity (kcal/mol)
C=CCOC(=[OH+])NC	O	210.5
C=CC[OH+]C(=O)NC	O	184.7

Oc1csc(Br)n1:

ion formed	atom	proton affinity (kcal/mol)
Oc1csc(Br)[nH+]1	N	209.0
[OH2+]c1csc(Br)n1	O	169.2

CP(C)C1C=CCC=C1:

ion formed	atom	proton affinity (kcal/mol)
C[PH+](C)C1C=CCC=C1	P	232.3

CCOC(=O)C(N)F:

ion formed	atom	proton affinity (kcal/mol)
CCOC(=O)C([NH3+])F	N	204.0
CCOC(=[OH+])C(N)F	O	198.5